Calculated bonds broken and formed (gas phase, 298.15 K, bond dissociation enthalpies in kJ/mol, ±2 kJ/mol):

C=CC1CCCC1OC(C)=O + water, O -> peracetic acid, CC(=O)OO + vinylcyclopentane, C=CC1CCCC1: ΔH 267.8 kJ/mol
  broken: O-C in C=CC1CCCC1OC(C)=O 367.1, O-H in water, O 496.4
  formed: O-O in peracetic acid, CC(=O)OO 191.6, C-H in vinylcyclopentane, C=CC1CCCC1 404.1

C=CC1CCCC1SC + methane, C -> dimethyl sulfide, CSC + vinylcyclopentane, C=CC1CCCC1: ΔH 22.1 kJ/mol
  broken: S-C in C=CC1CCCC1SC 292.7, C-H in methane, C 438.0
  formed: S-C in dimethyl sulfide, CSC 304.5, C-H in vinylcyclopentane, C=CC1CCCC1 404.1

CC(=O)C1CCCC1Br + ammonia, N -> NC(=O)C1CCCC1Br + methane, C: ΔH -50.8 kJ/mol
  broken: C-C in CC(=O)C1CCCC1Br 354.9, N-H in ammonia, N 448.6
  formed: C-N in NC(=O)C1CCCC1Br 416.3, C-H in methane, C 438.0